## Electron affinities of radicals (computed, isolated molecules, 298.15 K, ±0.5 kcal/mol)

radical: anion, electron affinity (kcal/mol)
[C]#Cc1c[nH]c(C=O)n1: [C-]#Cc1c[nH]c(C=O)n1, 76.0
C#CC1=C[N]C(C=O)=N1: C#Cc1c[n-]c(C=O)n1, 81.4
[CH2]C(=O)OCC=C[N+](=O)[O-]: [CH2-]C(=O)OCC=C[N+](=O)[O-], 54.3
O=C1C=C(Oc2ccccc2)[N]C(=O)N1: O=c1cc(Oc2ccccc2)[n-]c(=O)[nH]1, 83.1
O=C1C=C(Oc2ccccc2)NC(=O)[N]1: O=c1cc(Oc2ccccc2)[nH]c(=O)[n-]1, 89.6